# Bond lengths and angles of CCc1nc2ccc(CN)cc2[nH]1, computed (gas phase, atoms numbered as in the SMILES, hydrogens last)

| bond | length (Å) |
| --- | --- |
| C1-C2 | 1.520 |
| C2-C3 | 1.492 |
| C3:N4 | 1.306 |
| N4:C5 | 1.389 |
| C5:C6 | 1.393 |
| C6:C7 | 1.386 |
| C7:C8 | 1.407 |
| C8-C9 | 1.509 |
| C9-N10 | 1.462 |
| C8:C11 | 1.390 |
| C11:C12 | 1.390 |
| C12:N13 | 1.380 |
| N13:C3 | 1.374 |
| C12:C5 | 1.403 |

| angle | value (degrees) |
| --- | --- |
| C1-C2-C3 | 112.4 |
| C2-C3-N4 | 125.8 |
| C2-C3-N13 | 121.4 |
| N4-C3-N13 | 112.8 |
| C3-N4-C5 | 105.0 |
| N4-C5-C6 | 130.0 |
| N4-C5-C12 | 110.4 |
| C6-C5-C12 | 119.6 |
| C5-C6-C7 | 117.8 |
| C6-C7-C8 | 122.2 |
| C7-C8-C9 | 119.3 |
| C7-C8-C11 | 120.4 |
| C9-C8-C11 | 120.3 |
| C8-C9-N10 | 111.5 |